Bond lengths and angles, calculated (isolated molecules, atoms numbered as in the SMILES, hydrogens last)

**CC#C[C@@H]1C=C1CC**

bond	length (Å)
C1-C2	1.460
C2#C3	1.208
C3-C4	1.450
C4-C5	1.512
C5=C6	1.293
C6-C7	1.475
C7-C8	1.522
C6-C4	1.510

angle	value (degrees)
C1-C2-C3	179.6
C2-C3-C4	179.5
C3-C4-C5	120.5
C3-C4-C6	120.0
C5-C4-C6	50.7
C4-C5-C6	64.6
C5-C6-C7	151.7
C5-C6-C4	64.7
C7-C6-C4	143.4
C6-C7-C8	112.3

**C(=N/c1ccc(CNc2ccccc2)cc1)/n1cncn1**

bond	length (Å)
C1=N2	1.263
N2-C3	1.412
C3:C4	1.393
C4:C5	1.389
C5:C6	1.393
C6-C7	1.516
C7-N8	1.448
N8-C9	1.394
C9:C10	1.398
C10:C11	1.391
C11:C12	1.389
C12:C13	1.392
C13:C14	1.387
C6:C15	1.392
C15:C16	1.390
C1-N17	1.412
N17:C18	1.365
C18:N19	1.311
N19:C20	1.366
C20:N21	1.311
C16:C3	1.392
N21:N17	1.367
C14:C9	1.399

angle	value (degrees)
N2-C1-N17	129.0
C1-N2-C3	120.4
N2-C3-C4	120.0
N2-C3-C16	120.1
C4-C3-C16	119.8
C3-C4-C5	119.8
C4-C5-C6	121.0
C5-C6-C7	121.2
C5-C6-C15	118.5
C7-C6-C15	120.3
C6-C7-N8	115.2
C7-N8-C9	120.4
N8-C9-C10	121.9
N8-C9-C14	119.4

**O/N=C/[C@@H]1C[C@H]1B(O)O**

bond	length (Å)
O1-N2	1.407
N2=C3	1.274
C3-C4	1.465
C4-C5	1.492
C5-C6	1.512
C6-B7	1.551
B7-O8	1.363
B7-O9	1.368
C6-C4	1.531

angle	value (degrees)
O1-N2-C3	110.3
N2-C3-C4	120.1
C3-C4-C5	118.6
C3-C4-C6	117.3
C5-C4-C6	60.0
C4-C5-C6	61.3
C5-C6-B7	119.2
C5-C6-C4	58.7
B7-C6-C4	117.2
C6-B7-O8	118.2
C6-B7-O9	124.0
O8-B7-O9	117.9

**O/N=C\[C@@H]1C[C@@H]1B(O)O**

bond	length (Å)
O1-N2	1.410
N2=C3	1.278
C3-C4	1.469
C4-C5	1.495
C5-C6	1.508
C6-B7	1.555
B7-O8	1.364
B7-O9	1.367
C6-C4	1.538

angle	value (degrees)
O1-N2-C3	111.6
N2-C3-C4	126.9
C3-C4-C5	119.1
C3-C4-C6	119.9
C5-C4-C6	59.6
C4-C5-C6	61.6
C5-C6-B7	120.1
C5-C6-C4	58.8
B7-C6-C4	121.8
C6-B7-O8	119.5
C6-B7-O9	123.1
O8-B7-O9	117.4

**O=C(O)[C@@H]1CCC[C@@H]1C(F)F**

bond	length (Å)
O1=C2	1.206
C2-O3	1.347
C2-C4	1.505
C4-C5	1.540
C5-C6	1.533
C6-C7	1.545
C7-C8	1.541
C8-C9	1.503
C9-F10	1.362
C9-F11	1.365
C8-C4	1.533

angle	value (degrees)
O1-C2-O3	122.3
O1-C2-C4	126.1
O3-C2-C4	111.5
C2-C4-C5	108.7
C2-C4-C8	113.6
C5-C4-C8	101.4
C4-C5-C6	103.9
C5-C6-C7	105.5
C6-C7-C8	105.7
C7-C8-C9	113.3
C7-C8-C4	105.7
C9-C8-C4	115.6
C8-C9-F10	109.2
C8-C9-F11	109.8

**O=C(O)[C@@H]1CCC[C@H]1C(F)F**

bond	length (Å)
O1=C2	1.202
C2-O3	1.354
C2-C4	1.504
C4-C5	1.537
C5-C6	1.528
C6-C7	1.525
C7-C8	1.531
C8-C9	1.505
C9-F10	1.361
C9-F11	1.363
C8-C4	1.558

angle	value (degrees)
O1-C2-O3	122.3
O1-C2-C4	126.9
O3-C2-C4	110.8
C2-C4-C5	113.3
C2-C4-C8	109.6
C5-C4-C8	105.8
C4-C5-C6	104.9
C5-C6-C7	103.0
C6-C7-C8	102.9
C7-C8-C9	114.4
C7-C8-C4	105.0
C9-C8-C4	112.3
C8-C9-F10	109.9
C8-C9-F11	110.5